Computed bond strengths (isolated molecules, 298.15 K, ±2 kJ/mol):

CC=COCOC:

| bond | radicals formed | bond dissociation enthalpy (kJ/mol) |
| --- | --- | --- |
| C-O | CC=C[O] + [CH2]OC | 266 |
| C-O | CC=COC[O] + [CH3] | 351 |
| C-H | [CH2]C=COCOC + [H] | 362 |
| C-O | [CH2]OC=CC + C[O] | 373 |
| C-H | CC=CO[CH]OC + [H] | 409 |
| C-H | [CH2]OCOC=CC + [H] | 410 |
| C-O | [CH]=CC + COC[O] | 412 |
| C-C | [CH3] + [CH]=COCOC | 431 |
| C-H | CC=[C]OCOC + [H] | 462 |
| C-H | C[C]=COCOC + [H] | 462 |

CCC=COCSC:

| bond | radicals formed | bond dissociation enthalpy (kJ/mol) |
| --- | --- | --- |
| C-O | CCC=C[O] + [CH2]SC | 227 |
| C-S | [CH2]OC=CCC + C[S] | 298 |
| C-C | [CH3] + [CH2]C=COCSC | 306 |
| C-S | CCC=COC[S] + [CH3] | 309 |
| C-H | C[CH]C=COCSC + [H] | 354 |
| C-H | CCC=CO[CH]SC + [H] | 391 |
| C-H | [CH2]SCOC=CCC + [H] | 396 |
| C-O | [CH]=CCC + CSC[O] | 410 |
| C-C | [CH2]C + [CH]=COCSC | 421 |
| C-H | [CH2]CC=COCSC + [H] | 426 |
| C-H | CC[C]=COCSC + [H] | 456 |
| C-H | CCC=[C]OCSC + [H] | 459 |

CCCOC=COC(C)=O:

| bond | radicals formed | bond dissociation enthalpy (kJ/mol) |
| --- | --- | --- |
| C-O | [CH2]CC + CC(=O)OC=C[O] | 249 |
| C-O | CCCOC=C[O] + C[C]=O | 280 |
| C-C | [CH2]C + [CH2]OC=COC(C)=O | 367 |
| C-C | [CH3] + [CH2]COC=COC(C)=O | 380 |
| C-C | CCCOC=CO[C]=O + [CH3] | 399 |
| C-H | CC[CH]OC=COC(C)=O + [H] | 404 |
| C-O | [CH]=COCCC + CC([O])=O | 408 |
| C-H | [CH2]C(=O)OC=COCCC + [H] | 411 |
| C-O | CCC[O] + [CH]=COC(C)=O | 416 |
| C-H | C[CH]COC=COC(C)=O + [H] | 418 |
| C-H | [CH2]CCOC=COC(C)=O + [H] | 426 |
| C-H | CCCO[C]=COC(C)=O + [H] | 460 |
| C-H | CCCOC=[C]OC(C)=O + [H] | 473 |

CCCOC=CP(C)C:

| bond | radicals formed | bond dissociation enthalpy (kJ/mol) |
| --- | --- | --- |
| C-O | [CH2]CC + CP(C)C=C[O] | 258 |
| C-P | CCCOC=C[P]C + [CH3] | 300 |
| C-P | [CH]=COCCC + C[P]C | 366 |
| C-C | [CH2]C + [CH2]OC=CP(C)C | 372 |
| C-C | [CH3] + [CH2]COC=CP(C)C | 380 |
| C-H | CC[CH]OC=CP(C)C + [H] | 408 |
| C-H | [CH2]P(C)C=COCCC + [H] | 408 |
| C-H | C[CH]COC=CP(C)C + [H] | 418 |
| C-O | CCC[O] + [CH]=CP(C)C | 425 |
| C-H | [CH2]CCOC=CP(C)C + [H] | 425 |
| C-H | CCCOC=[C]P(C)C + [H] | 429 |
| C-H | CCCO[C]=CP(C)C + [H] | 455 |

CCOC=CC(C)C:

| bond | radicals formed | bond dissociation enthalpy (kJ/mol) |
| --- | --- | --- |
| C-O | [CH2]C + CC(C)C=C[O] | 262 |
| C-C | C[CH]C=COCC + [CH3] | 314 |
| C-H | CCOC=C[C](C)C + [H] | 351 |
| C-C | [CH3] + [CH2]OC=CC(C)C | 373 |
| C-H | C[CH]OC=CC(C)C + [H] | 404 |
| C-O | CC[O] + [CH]=CC(C)C | 420 |
| C-C | [CH]=COCC + C[CH]C | 423 |
| C-H | [CH2]C(C)C=COCC + [H] | 426 |
| C-H | [CH2]COC=CC(C)C + [H] | 430 |
| C-H | CCO[C]=CC(C)C + [H] | 456 |
| C-H | CCOC=[C]C(C)C + [H] | 460 |

CCOC=Cc1ccc(OC)cc1:

| bond | radicals formed | bond dissociation enthalpy (kJ/mol) |
| --- | --- | --- |
| C-O | [CH2]C + COc1ccc(C=C[O])cc1 | 231 |
| C-O | CCOC=Cc1ccc([O])cc1 + [CH3] | 249 |
| C-C | [CH3] + [CH2]OC=Cc1ccc(OC)cc1 | 370 |
| C-H | C[CH]OC=Cc1ccc(OC)cc1 + [H] | 401 |
| C-H | [CH2]Oc1ccc(C=COCC)cc1 + [H] | 408 |
| C-O | CC[O] + [CH]=Cc1ccc(OC)cc1 | 418 |
| C-O | CCOC=Cc1cc[c]cc1 + C[O] | 426 |
| C-H | [CH2]COC=Cc1ccc(OC)cc1 + [H] | 429 |
| C-H | CCOC=[C]c1ccc(OC)cc1 + [H] | 435 |
| C-H | CCO[C]=Cc1ccc(OC)cc1 + [H] | 455 |
| C-H | CCOC=Cc1c[c]c(OC)cc1 + [H] | 470 |
| C-H | CCOC=Cc1[c]cc(OC)cc1 + [H] | 471 |
| C-C | [CH]=COCC + COc1cc[c]cc1 | 497 |

CN(C)C=COCCO:

| bond | radicals formed | bond dissociation enthalpy (kJ/mol) |
| --- | --- | --- |
| C-O | CN(C)C=C[O] + [CH2]CO | 213 |
| C-N | [CH3] + C[N]C=COCCO | 266 |
| C-C | [CH2]OC=CN(C)C + [CH2]O | 362 |
| C-H | [CH2]N(C)C=COCCO + [H] | 386 |
| C-N | C[N]C + [CH]=COCCO | 387 |
| C-H | CN(C)C=COC[CH]O + [H] | 393 |
| C-O | [CH2]COC=CN(C)C + [OH] | 406 |
| C-H | CN(C)C=CO[CH]CO + [H] | 408 |
| C-O | [CH]=CN(C)C + [O]CCO | 409 |
| C-H | CN(C)[C]=COCCO + [H] | 440 |
| C-H | CN(C)C=[C]OCCO + [H] | 451 |
| O-H | CN(C)C=COCC[O] + [H] | 451 |

CN(C)COC=CS(C)(=O)=O:

| bond | radicals formed | bond dissociation enthalpy (kJ/mol) |
| --- | --- | --- |
| C-O | [CH2]N(C)C + CS(=O)(=O)C=C[O] | 286 |
| C-S | CN(C)COC=C[S](=O)=O + [CH3] | 301 |
| C-N | [CH3] + C[N]COC=CS(C)(=O)=O | 342 |
| C-N | C[N]C + [CH2]OC=CS(C)(=O)=O | 352 |
| C-S | [CH]=COCN(C)C + C[S](=O)=O | 353 |
| C-H | [CH2]N(C)COC=CS(C)(=O)=O + [H] | 395 |
| C-H | CN(C)[CH]OC=CS(C)(=O)=O + [H] | 397 |
| C-O | CN(C)C[O] + [CH]=CS(C)(=O)=O | 433 |
| C-H | [CH2]S(=O)(=O)C=COCN(C)C + [H] | 434 |
| C-H | CN(C)CO[C]=CS(C)(=O)=O + [H] | 448 |
| C-H | CN(C)COC=[C]S(C)(=O)=O + [H] | 472 |